## Calculated conformers (isolated molecules, atoms numbered as in the SMILES, hydrogens last, machine-learned potential, ±0.1 kcal/mol)

### C[C@H](c1ccn(B(O)O)c1)[C@@H]1CC[C@](S)(C(=O)Nc2cnn[nH]2)C1

conformer,shape,energy above the lowest (kcal/mol)
1,C1-C2-C3-C4 -62°; C5-N6-B7-O8 -2°; N6-B7-O8-H31 180°; N6-B7-O9-H32 -1°; C1-C2-C11-C12 -64°; hydrogen bond N23-H···O17 2.09 Å,0.00
2,C1-C2-C3-C4 -38°; C5-N6-B7-O8 179°; N6-B7-O8-H31 180°; N6-B7-O9-H32 -1°; C1-C2-C11-C12 -176°; hydrogen bond N23-H···O17 2.08 Å,2.16
3,C1-C2-C3-C4 -50°; C5-N6-B7-O8 -1°; N6-B7-O8-H31 180°; N6-B7-O9-H32 180°; C1-C2-C11-C12 53°; hydrogen bond N23-H···O17 2.08 Å,3.80
4,C1-C2-C3-C4 150°; C5-N6-B7-O8 -178°; N6-B7-O8-H31 -179°; N6-B7-O9-H32 1°; C1-C2-C11-C12 -62°; hydrogen bond N23-H···O17 2.09 Å,4.55
5,C1-C2-C3-C4 -63°; C5-N6-B7-O8 -15°; N6-B7-O8-H31 -7°; N6-B7-O9-H32 -8°; C1-C2-C11-C12 -65°; hydrogen bond N23-H···O17 2.09 Å,5.14

### C[C@H](c1ccn(B(O)O)c1)[C@@H]1CC[C@@](S)(C(=O)Nc2cnn[nH]2)C1

conformer,shape,energy above the lowest (kcal/mol)
1,C1-C2-C3-C4 -62°; C5-N6-B7-O8 -178°; N6-B7-O8-H31 -179°; N6-B7-O9-H32 1°; C1-C2-C11-C12 -63°; hydrogen bond N23-H···O17 2.08 Å,0.00
2,C1-C2-C3-C4 -64°; C5-N6-B7-O8 1°; N6-B7-O8-H31 0°; N6-B7-O9-H32 -180°; C1-C2-C11-C12 -62°; hydrogen bond N23-H···O17 2.09 Å,0.05
3,C1-C2-C3-C4 -53°; C5-N6-B7-O8 178°; N6-B7-O8-H31 179°; N6-B7-O9-H32 -1°; C1-C2-C11-C12 52°; hydrogen bond N23-H···O17 2.08 Å,1.77
4,C1-C2-C3-C4 -44°; C5-N6-B7-O8 164°; N6-B7-O8-H31 -8°; N6-B7-O9-H32 -8°; C1-C2-C11-C12 -179°; hydrogen bond N23-H···O17 2.09 Å,3.65

### C[C@H](c1ccn(/C=N\O)c1)[C@@H]1CCCS1

conformer,shape,energy above the lowest (kcal/mol)
1,C1-C2-C3-C4 -49°; C5-N6-C7-N8 -178°; C7-N8-O9-H23 180°; C1-C2-C11-C12 -180°,0.00
2,C1-C2-C3-C4 -50°; C5-N6-C7-N8 0°; C7-N8-O9-H23 179°; C1-C2-C11-C12 179°,0.24
3,C1-C2-C3-C4 -54°; C5-N6-C7-N8 -179°; C7-N8-O9-H23 180°; C1-C2-C11-C12 -179°,0.35
4,C1-C2-C3-C4 -55°; C5-N6-C7-N8 1°; C7-N8-O9-H23 -180°; C1-C2-C11-C12 -59°,0.36
5,C1-C2-C3-C4 129°; C5-N6-C7-N8 0°; C7-N8-O9-H23 180°; C1-C2-C11-C12 -180°,0.38

### C[C@H](c1ccn[nH]1)[C@H](/C=N/O)Oc1ccc(C(C)(C)C)cc1

conformer,shape,energy above the lowest (kcal/mol)
1,C1-C2-C3-C4 -4°; C1-C2-C8-C9 -54°; C2-C8-C9-N10 122°; C9-N10-O11-H32 -179°; C2-C8-O12-C13 -150°,0.00
2,C1-C2-C3-C4 -46°; C1-C2-C8-C9 -180°; C2-C8-C9-N10 103°; C9-N10-O11-H32 -177°; C2-C8-O12-C13 -167°,0.58
3,C1-C2-C3-C4 95°; C1-C2-C8-C9 -176°; C2-C8-C9-N10 -116°; C9-N10-O11-H32 -178°; C2-C8-O12-C13 -157°,0.94
4,C1-C2-C3-C4 96°; C1-C2-C8-C9 -176°; C2-C8-C9-N10 -117°; C9-N10-O11-H32 -178°; C2-C8-O12-C13 -158°,1.06
5,C1-C2-C3-C4 -31°; C1-C2-C8-C9 -173°; C2-C8-C9-N10 31°; C9-N10-O11-H32 -180°; C2-C8-O12-C13 -157°,1.59

### C[C@H](c1ccn[nH]1)[C@H](/C=N\O)Oc1ccc(C(C)(C)C)cc1

conformer,shape,energy above the lowest (kcal/mol)
1,C1-C2-C3-C4 106°; C1-C2-C8-C9 -178°; C2-C8-C9-N10 86°; C9-N10-O11-H32 178°; C2-C8-O12-C13 -166°,0.00
2,C1-C2-C3-C4 3°; C1-C2-C8-C9 -55°; C2-C8-C9-N10 105°; C9-N10-O11-H32 178°; C2-C8-O12-C13 -163°,0.32
3,C1-C2-C3-C4 -32°; C1-C2-C8-C9 -178°; C2-C8-C9-N10 80°; C9-N10-O11-H32 177°; C2-C8-O12-C13 -168°,1.49
4,C1-C2-C3-C4 105°; C1-C2-C8-C9 -176°; C2-C8-C9-N10 82°; C9-N10-O11-H32 177°; C2-C8-O12-C13 -165°,1.80

### C[C@H](c1ccn[nH]1)c1ccc(S)c(F)c1C(F)(F)F

conformer,shape,energy above the lowest (kcal/mol)
1,C1-C2-C3-C4 -7°; C1-C2-C8-C9 73°; C10-C11-S12-H29 -177°; C13-C15-C16-F17 -125°,0.00
2,C1-C2-C3-C4 -9°; C1-C2-C8-C9 66°; C10-C11-S12-H29 177°; C13-C15-C16-F17 -1°,0.03
3,C1-C2-C3-C4 156°; C1-C2-C8-C9 99°; C10-C11-S12-H29 -179°; C13-C15-C16-F17 58°,1.74
4,C1-C2-C3-C4 -94°; C1-C2-C8-C9 21°; C10-C11-S12-H29 179°; C13-C15-C16-F17 -59°,2.31